## Computed tautomeric equilibria (gas phase, 298.15 K, machine-learned potential, ±2 kJ/mol)

tautomer A: tautomer B, ΔH (A to B) (kJ/mol), ΔG (A to B) (kJ/mol), B at equilibrium (%)
C#CC1NC(=O)C1CC(=O)O: C#CC1NC(O)=C1CC(=O)O, 108, 110, <1
C#CC1NC(=O)C1CC(=O)O: C#CC1NC(O)=C1C=C(O)O, 209, 208, <1
C#CC1NC(=O)C1CC(=O)O: C#CC1NC(=O)C1C=C(O)O, 85, 88, <1
C#CC1NC(=O)C1CC(=O)O: C#CC1N=C(O)C1CC(=O)O, 60, 64, <1
C#CC1NC(=O)C1[SiH3]: C#CC1N=C(O)C1[SiH3], 64, 66, <1
C#CC1NC(=O)C1[SiH3]: C#CC1NC(O)=C1[SiH3], 107, 107, <1